**Conformers, calculated (isolated molecules, atoms numbered as in the SMILES, hydrogens last, machine-learned potential, ±0.1 kcal/mol)**

**OCc1cnco1**

conformer: shape | energy above the lowest (kcal/mol)
1: H8-O1-C2-C3 -61°; O1-C2-C3-C4 -113° | 0.00
2: H8-O1-C2-C3 -177°; O1-C2-C3-C4 1° | 1.46

**c1ccc(Cc2cnco2)cc1**

1: C3-C4-C5-C6 -89°; C4-C5-C6-C7 0° | 0.00
2: C3-C4-C5-C6 -130°; C4-C5-C6-C7 -113° | 0.35
3: C3-C4-C5-C6 -88°; C4-C5-C6-C7 -113° | 0.52
4: C3-C4-C5-C6 -119°; C4-C5-C6-C7 103° | 0.82

**c1coc(-c2cnco2)c1**

1: O3-C4-C5-C6 0° | 0.00
2: O3-C4-C5-C6 180° | 1.58

**C#Cc1ccc(C(C)(C)C)o1**

1: C5-C6-C7-C8 -120° | 0.00
2: C5-C6-C7-C8 -179° | 2.02

**C#Cc1ccc(C2CC2)o1**

1: C5-C6-C7-C8 -18° | 0.00
2: C5-C6-C7-C8 -34° | 0.65

**C=Cc1ccc(C=C)o1**

1: C1-C2-C3-C4 -180°; C5-C6-C7-C8 180° | 0.00
2: C1-C2-C3-C4 180°; C5-C6-C7-C8 0° | 1.39
3: C1-C2-C3-C4 0°; C5-C6-C7-C8 0° | 2.70